Acidities of Cc1ccc(-c2c[nH]c(=O)nc2N)cc1 (computed, gas phase, 298.15 K, machine-learned potential, ±3 kJ/mol)

{"ion_formed": "Cc1ccc(-c2c[n-]c(=O)nc2N)cc1", "atom": "N", "deprotonation_enthalpy_kj_per_mol": 1430.2}
{"ion_formed": "Cc1ccc(-c2c[nH]c(=O)nc2[NH-])cc1", "atom": "N", "deprotonation_enthalpy_kj_per_mol": 1446.9}